Relaxed molecules, computed positions (Å). Atoms in no particular order

atom  x (Å)   y (Å)   z (Å)
O1    -2.026  -1.953  -0.403
H2    2.603   2.997   -0.020
C3    -0.754  -2.357  -0.961
C4    -2.293  -2.419  0.820
F5    -2.440  -3.749  0.840
H6    0.551   1.439   1.641
C7    1.114   0.817   -0.378
C8    0.738   2.239   -0.872
F9    -1.330  -2.133  1.706
H10   2.017   0.454   -0.864
H11   -0.326  2.428   -0.723
H12   1.196   3.700   0.798
H13   1.008   2.500   -1.892
H14   -0.967  -2.612  -1.995
C15   0.064   -0.230  -0.420
F16   -3.420  -1.873  1.241
C17   1.432   1.456   0.998
H18   -0.899  0.030   0.026
H19   2.283   1.060   1.547
C20   1.575   2.818   0.288
N21   0.275   -1.369  -0.939
H22   -0.400  -3.246  -0.440

Bonds of each atom but hydrogen, with their lengths:
O1: C3 1.447, C4 1.336
C3: O1 1.447, H14 1.086, N21 1.427, H22 1.090
C4: O1 1.336, F5 1.338, F9 1.339, F16 1.321
F5: C4 1.338
C7: C8 1.552, H10 1.088, C15 1.483, C17 1.550
C8: C7 1.552, H11 1.091, H13 1.087, C20 1.543
F9: C4 1.339
C15: C7 1.483, H18 1.093, N21 1.269
F16: C4 1.321
C17: H6 1.091, C7 1.550, H19 1.087, C20 1.543
C20: H2 1.088, C8 1.543, H12 1.087, C17 1.543
N21: C3 1.427, C15 1.269

Double bond: C15=N21

SMILES: FC(F)(F)OC/N=C/C1CCC1

Atoms in the order of the SMILES: F5, C4, F9, F16, O1, C3, N21, C15, C7, C8, C20, C17

atom  x (Å)   y (Å)   z (Å)
C1    -1.323  1.029   -0.670
C2    0.710   -1.813  0.967
O3    2.171   0.224   -0.291
C4    -0.097  0.432   1.829
S5    1.188   0.235   -1.341
H6    -1.059  2.294   2.345
C7    -0.434  -0.179  -0.603
H8    0.043   0.018   2.828
H9    -2.386  2.544   0.278
H10   2.517   -0.890  -2.847
C11   -1.294  1.373   1.810
H12   1.549   -2.036  -1.864
O13   0.811   -2.716  0.169
O14   1.023   1.409   -2.149
C15   -1.717  1.704   0.411
H16   -2.138  0.920   2.340
H17   -1.640  1.347   -1.653
H18   1.337   -1.789  1.874
C19   1.537   -1.109  -2.430
H20   -1.268  -1.179  1.059
C21   -0.306  -0.701  0.831
H22   0.812   0.973   1.568
H23   0.788   -1.125  -3.216
H24   -0.825  -0.967  -1.250

Bonds of each atom but hydrogen, with their lengths:
C1: C7 1.501, C15 1.334, H17 1.081
C2: O13 1.209, H18 1.103, C21 1.512
O3: S5 1.438
C4: H8 1.090, C11 1.523, C21 1.524, H22 1.090
S5: O3 1.438, C7 1.829, O14 1.435, C19 1.765
C7: C1 1.501, S5 1.829, C21 1.531, H24 1.092
C11: C4 1.523, H6 1.091, C15 1.499, H16 1.095
O13: C2 1.209
O14: S5 1.435
C15: C1 1.334, H9 1.082, C11 1.499
C19: S5 1.765, H10 1.087, H12 1.086, H23 1.086
C21: C2 1.512, C4 1.524, C7 1.531, H20 1.098

Double bonds: C1=C15, C2=O13, O3=S5, S5=O14

SMILES: CS(=O)(=O)[C@@H]1C=CCC[C@@H]1C=O

Atoms in the order of the SMILES: C19, S5, O14, O3, C7, C1, C15, C11, C4, C21, C2, O13